**Calculated tautomeric equilibria (gas phase, 298.15 K, ±0.018 to 0.04 eV)**

| tautomer A | tautomer B | ΔH (A to B) (eV) | ΔG (A to B) (eV) |
| --- | --- | --- | --- |
| COC(=O)c1nc[nH]n1 | COC(=O)c1ncn[nH]1 | -0.135 | -0.132 |
| COC(=O)c1nc[nH]n1 | COC(O)=C1N=CN=N1 | 1.096 | 1.123 |
| COC(=O)c1nc[nH]n1 | COC(=O)c1nnc[nH]1 | 0.082 | 0.082 |
| COC(=O)c1nc[nH]n1 | COC(=O)C1N=CN=N1 | 1.259 | 1.243 |
| COC(=O)c1ncc(CN(C(C)=O)c2nnon2)nc1C(F)(F)F | C=C(O)N(Cc1cnc(C(=O)OC)c(C(F)(F)F)n1)c1nnon1 | 0.899 | 0.916 |
| COC(=O)c1ncc2c(Cl)nncc2c1C(=O)NC(F)F | COC(=O)c1ncc2c(Cl)nncc2c1C(O)=NC(F)F | 0.519 | 0.531 |